Computed geometry (gas phase, Å, at the energy minimum)

CC[C@H]1C[C@H](N)CC[C@@H]1NC(C)=O, C10H20N2O

Rotational constants (GHz): 1.036, 0.528, 0.398

33
CC[C@H]1C[C@H](N)CC[C@@H]1NC(C)=O
H -2.269 -3.446 -0.599
H 1.954 1.045 -0.053
H 0.656 -1.113 -0.672
O -0.675 1.401 3.117
C 0.990 1.540 0.080
H 1.101 2.292 0.862
H 1.086 -0.821 1.766
H 2.251 1.175 -3.005
C 0.561 2.189 -1.228
H -0.153 -0.611 4.832
H -1.085 -1.952 0.918
H 1.446 -0.181 -3.391
H -0.636 -3.237 -1.227
N 0.390 -0.097 1.796
H 1.224 0.478 4.778
H -2.296 -1.013 0.079
C 0.660 -0.253 4.205
N 1.592 0.493 -2.650
H -0.366 2.746 -1.074
H -1.988 -2.391 -1.974
H -0.793 -0.658 -2.612
H 1.312 2.910 -1.560
C -0.672 0.100 -1.834
C 0.323 1.149 -2.316
H -1.648 0.579 -1.709
C 0.065 0.437 3.001
C -0.032 0.506 0.544
C -1.357 -1.558 -0.062
C -1.575 -2.721 -1.022
H 1.308 -1.088 3.946
H -0.973 1.016 0.764
C -0.283 -0.570 -0.515
H -0.116 1.654 -3.186

CC[C@H]1C[C@H](OC(C)=O)CC[C@@H]1C1CC1, C13H22O2

Rotational constants (GHz): 1.006, 0.348, 0.303

37
CC[C@H]1C[C@H](OC(C)=O)CC[C@@H]1C1CC1
H 0.875 -4.316 -0.784
H -0.197 -0.300 3.265
C -3.744 2.541 -0.101
H -4.294 2.286 -1.005
O -1.720 3.827 -0.300
O -1.740 1.668 -0.942
H -4.162 3.435 0.348
H 1.809 -3.601 1.445
C 0.751 -0.850 -0.479
C 1.919 -2.928 0.608
H -3.826 1.700 0.584
C -0.098 0.663 -2.325
C -0.187 -0.714 -1.680
H 1.779 -0.674 -0.828
C 0.432 0.235 0.563
H 0.281 2.395 0.628
C 0.693 -2.259 0.059
C 1.324 0.187 1.811
H -0.195 2.751 -1.767
H -0.807 0.755 -3.148
H 1.909 -3.065 -1.608
H 0.903 0.809 -2.739
C 0.778 -0.670 2.946
C 0.534 1.615 -0.091
H 2.839 -2.361 0.604
H 1.449 1.206 2.185
C 1.362 -3.355 -0.722
H 2.323 -0.155 1.530
H -1.213 -0.895 -1.348
H 0.661 -1.709 2.646
C -0.344 1.769 -1.320
H 1.571 1.790 -0.397
H 0.050 -1.485 -2.414
H -0.246 -2.524 0.531
C -2.303 2.781 -0.443
H 1.441 -0.643 3.810
H -0.608 0.091 0.880

CC[C@H]1C[C@@H](OC(C)=O)CC[C@H]1C1CC1, C13H22O2

Rotational constants (GHz): 1.023, 0.327, 0.282

37
CC[C@H]1C[C@@H](OC(C)=O)CC[C@H]1C1CC1
H -0.563 -0.985 -0.944
H 1.979 0.219 2.135
O -3.780 -1.184 1.068
C -3.084 -2.168 1.056
H -1.335 1.613 -2.109
H 3.155 0.231 -2.486
H -1.745 -0.183 1.735
H -0.491 3.753 -1.147
H 0.304 1.060 -2.378
O -1.740 -2.139 1.085
H 0.445 1.053 2.332
H 0.801 -1.746 1.152
H 1.554 1.909 0.374
C 2.961 0.734 -1.551
C 0.246 -0.996 1.721
C -0.316 1.673 -1.720
H -3.205 -4.136 1.863
H 1.170 3.237 -1.420
C 0.145 3.124 -1.772
H 3.844 0.794 0.485
H 4.070 -0.795 -0.373
H 1.649 -0.885 -0.874
C 3.506 0.121 -0.290
H -3.215 -4.067 0.108
H -0.852 1.764 0.341
C 2.029 0.081 -0.569
C 0.984 0.339 1.703
C -0.306 1.074 -0.316
C -1.128 -0.831 1.110
H -2.070 -0.115 -0.674
C -3.585 -3.581 1.009
H 0.102 3.512 -2.788
H -4.669 -3.579 1.013
C -1.058 -0.259 -0.294
C 1.102 0.916 0.288
H 2.947 1.812 -1.612
H 0.151 -1.370 2.740

CC[C@H]1CC[C@H](Br)[C@@H](Br)C1, C8H14Br2

Rotational constants (GHz): 0.836, 0.401, 0.279

24
CC[C@H]1CC[C@H](Br)[C@@H](Br)C1
Br 2.649 -0.301 3.226
H 0.472 1.080 -0.852
H 0.761 -1.520 2.206
H 0.237 -1.915 -0.333
H -2.691 1.403 -1.040
C -0.737 0.405 0.775
H 0.927 1.473 1.631
H 2.575 -0.041 0.266
C 1.896 -0.856 0.511
H -0.101 0.707 2.828
C -2.067 1.205 -1.911
H -1.371 -0.455 1.018
H -0.650 -0.238 -2.632
C -0.121 0.191 -0.603
Br 3.012 -2.457 0.506
C 1.279 -0.622 1.875
H -1.474 2.099 -2.108
H -2.730 1.051 -2.761
H -1.772 -0.881 -1.452
C 0.818 -1.014 -0.552
C -1.166 -0.004 -1.697
C 0.340 0.576 1.841
H 1.296 -1.170 -1.520
H -1.381 1.285 0.778

CC[C@H]1CC[C@@H](Br)[C@H](Br)C1, C8H14Br2

Rotational constants (GHz): 0.691, 0.479, 0.327

24
CC[C@H]1CC[C@@H](Br)[C@H](Br)C1
H -0.266 2.614 0.659
C -0.905 -1.986 -1.016
C 1.664 2.071 1.424
H 1.322 -0.233 -1.104
C -1.282 0.470 -0.555
H 1.122 -2.616 -0.642
C -0.060 0.510 0.360
H -1.333 -2.982 -0.970
H 0.888 2.188 -0.586
H -2.759 -0.949 -1.280
H -2.265 -1.192 0.391
H 2.537 1.478 1.154
H -2.027 1.189 -0.209
C 0.964 -0.520 -0.110
H 1.829 -0.552 0.551
H 1.340 1.755 2.416
C 0.394 -1.923 -0.232
C 0.536 1.914 0.413
H -0.380 0.237 1.372
Br 0.027 -2.661 1.559
C -1.904 -0.920 -0.605
Br -0.441 -1.778 -2.920
H -0.986 0.776 -1.562
H 1.984 3.110 1.491

CC[C@H]1CC[C@@H](Br)[C@@H](Br)C1, C8H14Br2

Rotational constants (GHz): 0.713, 0.503, 0.343

24
CC[C@H]1CC[C@@H](Br)[C@@H](Br)C1
H -1.668 0.485 0.983
H 0.504 1.164 2.045
C 0.902 0.172 1.812
H -1.454 -1.191 1.461
C -1.594 0.002 -1.791
H -2.026 -0.362 -2.719
H -1.546 -1.919 -0.893
C 0.270 -0.312 0.510
H 0.232 1.637 -0.426
H 0.573 -0.489 2.618
Br 0.405 1.255 -3.447
C 0.585 0.629 -0.657
C -1.241 -0.470 0.669
H 2.818 0.478 2.771
H -2.991 -0.995 -0.501
C 2.424 0.217 1.790
H 0.693 -1.297 0.272
H 2.836 -0.754 1.513
H 2.797 0.954 1.081
C -1.911 -0.922 -0.622
Br -2.469 1.732 -1.520
C -0.089 0.143 -1.925
H 0.293 -0.843 -2.193
H 1.658 0.687 -0.831